## Bond strengths (computed, gas phase, 298.15 K, machine-learned potential, ±2 kJ/mol)

### CS(=O)(=O)c1ccc(C(F)(F)F)nn1

bond: radicals formed; bond dissociation enthalpy (kJ/mol)
C-F: CS(=O)(=O)c1ccc([C](F)F)nn1 + [F] (fluorine atom); 491
C-H: CS(=O)(=O)c1[c]cc(C(F)(F)F)nn1 + [H] (hydrogen atom); 481
C-H: CS(=O)(=O)c1c[c]c(C(F)(F)F)nn1 + [H] (hydrogen atom); 476
C-H: [CH2]S(=O)(=O)c1ccc(C(F)(F)F)nn1 + [H] (hydrogen atom); 439
C-C: CS(=O)(=O)c1cc[c]nn1 + F[C](F)F; 433
C-S: C[S](=O)=O + FC(F)(F)c1cc[c]nn1; 319
C-S: [CH3] (methyl radical) + O=[S](=O)c1ccc(C(F)(F)F)nn1; 314

### CS(=O)(=O)c1ccc(C(N)=O)nn1

N-H: CS(=O)(=O)c1ccc(C([NH])=O)nn1 + [H] (hydrogen atom); 492
C-H: CS(=O)(=O)c1c[c]c(C(N)=O)nn1 + [H] (hydrogen atom); 482
C-H: CS(=O)(=O)c1[c]cc(C(N)=O)nn1 + [H] (hydrogen atom); 480
C-N: CS(=O)(=O)c1ccc([C]=O)nn1 + [NH2] (amino radical); 447
C-H: [CH2]S(=O)(=O)c1ccc(C(N)=O)nn1 + [H] (hydrogen atom); 439
C-C: CS(=O)(=O)c1cc[c]nn1 + N[C]=O; 424
C-S: C[S](=O)=O + NC(=O)c1cc[c]nn1; 319
C-S: [CH3] (methyl radical) + NC(=O)c1ccc([S](=O)=O)nn1; 311

### CS(=O)(=O)c1ccc(Cc2ccccc2)nn1

C-H: CS(=O)(=O)c1[c]cc(Cc2ccccc2)nn1 + [H] (hydrogen atom); 477
C-H: CS(=O)(=O)c1ccc(Cc2cc[c]cc2)nn1 + [H] (hydrogen atom); 473
C-H: CS(=O)(=O)c1ccc(Cc2c[c]ccc2)nn1 + [H] (hydrogen atom); 472
C-H: CS(=O)(=O)c1ccc(Cc2[c]cccc2)nn1 + [H] (hydrogen atom); 471
C-H: CS(=O)(=O)c1c[c]c(Cc2ccccc2)nn1 + [H] (hydrogen atom); 469
C-H: [CH2]S(=O)(=O)c1ccc(Cc2ccccc2)nn1 + [H] (hydrogen atom); 439
C-C: [CH2]c1ccc(S(C)(=O)=O)nn1 + [c]1ccccc1 (phenyl radical); 389
C-C: CS(=O)(=O)c1cc[c]nn1 + [CH2]c1ccccc1 (benzyl radical); 380
C-H: CS(=O)(=O)c1ccc([CH]c2ccccc2)nn1 + [H] (hydrogen atom); 353
C-S: C[S](=O)=O + [c]1ccc(Cc2ccccc2)nn1; 322
C-S: [CH3] (methyl radical) + O=[S](=O)c1ccc(Cc2ccccc2)nn1; 310

### CS(=O)(=O)c1ccc(Cl)nn1

C-H: CS(=O)(=O)c1[c]cc(Cl)nn1 + [H] (hydrogen atom); 479
C-H: CS(=O)(=O)c1c[c]c(Cl)nn1 + [H] (hydrogen atom); 475
C-H: [CH2]S(=O)(=O)c1ccc(Cl)nn1 + [H] (hydrogen atom); 438
C-Cl: CS(=O)(=O)c1cc[c]nn1 + [Cl] (chlorine atom); 388
C-S: C[S](=O)=O + Clc1cc[c]nn1; 320
C-S: [CH3] (methyl radical) + O=[S](=O)c1ccc(Cl)nn1; 312

### CS(=O)(=O)c1ccc(F)nn1

C-F: CS(=O)(=O)c1cc[c]nn1 + [F] (fluorine atom); 525
C-H: CS(=O)(=O)c1[c]cc(F)nn1 + [H] (hydrogen atom); 480
C-H: CS(=O)(=O)c1c[c]c(F)nn1 + [H] (hydrogen atom); 477
C-H: [CH2]S(=O)(=O)c1ccc(F)nn1 + [H] (hydrogen atom); 439
C-S: C[S](=O)=O + Fc1cc[c]nn1; 321
C-S: [CH3] (methyl radical) + O=[S](=O)c1ccc(F)nn1; 312

### CS(=O)(=O)c1ccc(N)nn1

C-H: CS(=O)(=O)c1[c]cc(N)nn1 + [H] (hydrogen atom); 479
C-H: CS(=O)(=O)c1c[c]c(N)nn1 + [H] (hydrogen atom); 467
C-N: CS(=O)(=O)c1cc[c]nn1 + [NH2] (amino radical); 454
C-H: [CH2]S(=O)(=O)c1ccc(N)nn1 + [H] (hydrogen atom); 438
N-H: CS(=O)(=O)c1ccc([NH])nn1 + [H] (hydrogen atom); 413
C-S: C[S](=O)=O + Nc1cc[c]nn1; 329
C-S: [CH3] (methyl radical) + Nc1ccc([S](=O)=O)nn1; 309

### CS(=O)(=O)c1ccc(O)nn1

C-O: CS(=O)(=O)c1cc[c]nn1 + [OH] (hydroxyl radical); 489
C-H: CS(=O)(=O)c1[c]cc(O)nn1 + [H] (hydrogen atom); 481
C-H: CS(=O)(=O)c1c[c]c(O)nn1 + [H] (hydrogen atom); 477
C-H: [CH2]S(=O)(=O)c1ccc(O)nn1 + [H] (hydrogen atom); 439
O-H: CS(=O)(=O)c1ccc([O])nn1 + [H] (hydrogen atom); 427
C-S: C[S](=O)=O + Oc1cc[c]nn1; 325
C-S: [CH3] (methyl radical) + O=[S](=O)c1ccc(O)nn1; 310

### CSc1ccc(-c2ccccc2)nn1

C-C: CSc1cc[c]nn1 + [c]1ccccc1 (phenyl radical); 484
C-H: CSc1ccc(-c2cc[c]cc2)nn1 + [H] (hydrogen atom); 472
C-H: CSc1ccc(-c2c[c]ccc2)nn1 + [H] (hydrogen atom); 471
C-H: CSc1[c]cc(-c2ccccc2)nn1 + [H] (hydrogen atom); 466
C-H: CSc1ccc(-c2[c]cccc2)nn1 + [H] (hydrogen atom); 466
C-H: CSc1c[c]c(-c2ccccc2)nn1 + [H] (hydrogen atom); 461
C-H: [CH2]Sc1ccc(-c2ccccc2)nn1 + [H] (hydrogen atom); 398
C-S: C[S] + [c]1ccc(-c2ccccc2)nn1; 361
C-S: [CH3] (methyl radical) + [S]c1ccc(-c2ccccc2)nn1; 310